Conformers of C1CNC[C@@H]2CC[C@H]3NC[C@]23SC1 (computed, isolated molecules, atoms numbered as in the SMILES, hydrogens last, from a machine-learned potential, ±0.4 kJ/mol)

| conformer | shape | energy above the lowest (kJ/mol) |
| --- | --- | --- |
| 1 | differs in other angles | 0.0 |
| 2 | differs in other angles | 4.0 |
| 3 | differs in other angles | 5.1 |